**Bond lengths and angles, calculated (gas phase, atoms numbered as in the SMILES, hydrogens last)**

O=[N+]([O-])c1cc(/N=C\c2cccc(/C=N\O)c2)c2ncccc2c1:

bond	length (Å)
O1=N2	1.224
N2-O3	1.221
N2-C4	1.469
C4:C5	1.403
C5:C6	1.376
C6-N7	1.397
N7=C8	1.274
C8-C9	1.476
C9:C10	1.396
C10:C11	1.389
C11:C12	1.387
C12:C13	1.401
C13-C14	1.468
C14=N15	1.282
N15-O16	1.397
C13:C17	1.397
C6:C18	1.433
C18:N19	1.359
N19:C20	1.313
C20:C21	1.413
C21:C22	1.367
C22:C23	1.414
C23:C24	1.412
C24:C4	1.367
C17:C9	1.395
C23:C18	1.417

angle	value (degrees)
O1-N2-O3	124.7
O1-N2-C4	117.6
O3-N2-C4	117.6
N2-C4-C5	118.1
N2-C4-C24	118.5
C5-C4-C24	123.4
C4-C5-C6	119.3
C5-C6-N7	119.4
C5-C6-C18	119.7
N7-C6-C18	120.8
C6-N7-C8	122.5
N7-C8-C9	129.8
C8-C9-C10	117.6
C8-C9-C17	122.7

O=[N+]([O-])c1cc(/N=N/[C@@H]2CCS2)cs1:

bond	length (Å)
O1=N2	1.221
N2-O3	1.225
N2-C4	1.440
C4:C5	1.360
C5:C6	1.422
C6-N7	1.413
N7=N8	1.249
N8-C9	1.455
C9-C10	1.535
C10-C11	1.536
C11-S12	1.837
C6:C13	1.372
C13:S14	1.704
S14:C4	1.716
S12-C9	1.831

angle	value (degrees)
O1-N2-O3	125.8
O1-N2-C4	117.6
O3-N2-C4	116.7
N2-C4-C5	126.1
N2-C4-S14	119.2
C5-C4-S14	114.6
C4-C5-C6	109.7
C5-C6-N7	127.4
C5-C6-C13	113.0
N7-C6-C13	119.6
C6-N7-N8	113.2
N7-N8-C9	111.9
N8-C9-C10	111.0
N8-C9-S12	108.9

O=[N+]([O-])c1cc(NO)ccc1Br:

bond	length (Å)
O1=N2	1.219
N2-O3	1.223
N2-C4	1.467
C4:C5	1.389
C5:C6	1.386
C6-N7	1.408
N7-O8	1.417
C6:C9	1.397
C9:C10	1.383
C10:C11	1.394
C11-Br12	1.877
C11:C4	1.387

angle	value (degrees)
O1-N2-O3	125.6
O1-N2-C4	117.7
O3-N2-C4	116.7
N2-C4-C5	115.9
N2-C4-C11	121.8
C5-C4-C11	122.3
C4-C5-C6	119.1
C5-C6-N7	122.0
C5-C6-C9	119.5
N7-C6-C9	118.4
C6-N7-O8	111.9
C6-C9-C10	120.4
C9-C10-C11	120.8
C10-C11-Br12	118.4

O=[N+]([O-])c1cc(O)cc(Oc2ccnnc2)c1:

bond	length (Å)
O1=N2	1.222
N2-O3	1.220
N2-C4	1.472
C4:C5	1.386
C5:C6	1.389
C6-O7	1.355
C6:C8	1.393
C8:C9	1.384
C9-O10	1.378
O10-C11	1.362
C11:C12	1.375
C12:C13	1.396
C13:N14	1.328
N14:N15	1.336
N15:C16	1.324
C9:C17	1.390
C17:C4	1.382
C16:C11	1.398

angle	value (degrees)
O1-N2-O3	125.1
O1-N2-C4	117.4
O3-N2-C4	117.5
N2-C4-C5	118.1
N2-C4-C17	118.3
C5-C4-C17	123.6
C4-C5-C6	117.8
C5-C6-O7	122.6
C5-C6-C8	120.6
O7-C6-C8	116.8
C6-C8-C9	119.2
C8-C9-O10	117.0
C8-C9-C17	122.0
O10-C9-C17	120.9

O=[N+]([O-])c1cc(O)ccc1/N=C/c1cccnc1:

bond	length (Å)
O1=N2	1.225
N2-O3	1.220
N2-C4	1.463
C4:C5	1.387
C5:C6	1.387
C6-O7	1.360
C6:C8	1.392
C8:C9	1.385
C9:C10	1.399
C10-N11	1.401
N11=C12	1.275
C12-C13	1.463
C13:C14	1.391
C14:C15	1.388
C15:C16	1.388
C16:N17	1.339
N17:C18	1.330
C10:C4	1.395
C18:C13	1.400

angle	value (degrees)
O1-N2-O3	125.2
O1-N2-C4	117.1
O3-N2-C4	117.6
N2-C4-C5	116.8
N2-C4-C10	120.4
C5-C4-C10	122.8
C4-C5-C6	119.1
C5-C6-O7	122.8
C5-C6-C8	119.8
O7-C6-C8	117.5
C6-C8-C9	120.0
C8-C9-C10	121.7
C9-C10-N11	121.6
C9-C10-C4	116.6

O=[N+]([O-])c1cc(O)cs1:

bond	length (Å)
O1=N2	1.221
N2-O3	1.225
N2-C4	1.438
C4:C5	1.363
C5:C6	1.416
C6-O7	1.357
C6:C8	1.371
C8:S9	1.714
S9:C4	1.707

angle	value (degrees)
O1-N2-O3	125.7
O1-N2-C4	117.5
O3-N2-C4	116.8
N2-C4-C5	125.8
N2-C4-S9	119.6
C5-C4-S9	114.6
C4-C5-C6	110.0
C5-C6-O7	119.8
C5-C6-C8	113.1
O7-C6-C8	127.2
C6-C8-S9	112.3
C8-S9-C4	90.1